Reaction enthalpies from bond strengths (computed, isolated molecules, 298.15 K, bond dissociation enthalpies in kcal/mol, ±0.5 kcal/mol)

N#CC1CCC(C(F)F)C1=O + Cl -> N#CC1C(=O)C(C(F)F)CC1Cl + [H][H]
Broken: C-H in N#CC1CCC(C(F)F)C1=O 100.4, Cl-H in Cl 103.0
Formed: C-Cl in N#CC1C(=O)C(C(F)F)CC1Cl 83.2, H-H in [H][H] 104.1
ΔH = 203.4 - 187.3 = 16.1 kcal/mol

N#CCC1CCC(Br)C1=O + S -> N#CCS + O=C1CCCC1Br
Broken: C-C in N#CCC1CCC(Br)C1=O 74.1, S-H in S 90.9
Formed: C-S in N#CCS 64.4, C-H in O=C1CCCC1Br 91.2
ΔH = 165.0 - 155.6 = 9.4 kcal/mol